Calculated proton affinities (isolated molecules, 298.15 K, machine-learned potential, ±2 kJ/mol)

CC(=O)CS(=O)(=O)NCCl

ion formed	atom	proton affinity (kJ/mol)
CC(=[OH+])CS(=O)(=O)NCCl	O	824
CC(=O)CS(=O)(=[OH+])NCCl	O	817

CC(=O)CS(=O)(=O)NCN

ion formed	atom	proton affinity (kJ/mol)
CC(=O)CS(=O)(=O)NC[NH3+]	N	925

CC(=O)CS(=O)(=O)NCNC(C)=O

ion formed	atom	proton affinity (kJ/mol)
CC(=O)CS(=O)(=O)NCNC(C)=[OH+]	O	883
CC(=O)NCNS(=O)(=O)CC(C)=[OH+]	O	865

CC(=O)CS(=O)(=O)NCOC(C)=O

ion formed	atom	proton affinity (kJ/mol)
CC(=O)OCNS(=O)(=O)CC(C)=[OH+]	O	848
CC(=O)CS(=O)(=[OH+])NCOC(C)=O	O	848
CC(=O)CS(=O)(=O)NCOC(C)=[OH+]	O	843
CC(=O)CS(=O)(=O)NC[OH+]C(C)=O	O	813